**Calculated electron affinities of radicals (gas phase, 298.15 K, from a machine-learned potential, ±0.5 kcal/mol)**

radical	anion	electron affinity (kcal/mol)
N#C[CH][SiH2][N+](=O)[O-]	N#C[CH-][SiH2][N+](=O)[O-]	74.4
O=C(OC1CC1)[C]1CCCc2nncnc2C1	O=C(OC1CC1)[C-]1CCCc2nncnc2C1	48.5
[O]C(CC1CC1)CC1CC1	[O-]C(CC1CC1)CC1CC1	47.9
[CH2]C(=O)ON=CC#N	[CH2-]C(=O)ON=CC#N	59.1
CP(C)[C](c1ccccc1)S(C)(=O)=O	CP(C)[C-](c1ccccc1)S(C)(=O)=O	57.2
[CH2]S(=O)(=O)C(c1ccccc1)P(C)C	[CH2-]S(=O)(=O)C(c1ccccc1)P(C)C	56.3
[NH]CC1CCCC(F)C1	[NH-]CC1CCCC(F)C1	22.7
O=C1[CH]C(C(F)(F)F)CN1O	O=C1[CH-]C(C(F)(F)F)CN1O	57.2
[O]N1CC(C(F)(F)F)CC1=O	O=C1CC(C(F)(F)F)CN1[O-]	45.7